# Acidities (calculated, isolated molecules, 298.15 K, ±0.02 eV)

## CCCC=CN

ion formed,atom,deprotonation enthalpy (eV)
CCCC=C[NH-],N,16.194

## CCCC=CN[N+](=O)[O-]

ion formed,atom,deprotonation enthalpy (eV)
CCCC=C[N-][N+](=O)[O-],N,14.430